Calculated geometry (gas phase, Å, at the energy minimum)

35
C9H19NO3S2Si
H -3.0096 -1.6005 -1.3079
S -0.9115 -0.1126 0.1986
H 2.6990 1.7528 0.3806
H -2.8539 -2.4908 -2.8345
H 2.7618 1.0631 3.8579
H -1.4283 -4.1002 -1.8633
H 0.1047 0.8639 -3.9108
H -0.6362 -1.6590 -3.1914
H 1.4286 -0.5462 -2.5692
S 0.1732 -2.6306 -0.8413
H 2.9967 -0.2418 2.6971
H -0.7869 1.4047 3.7514
O -1.5345 0.1520 -2.8570
H 1.2055 2.6910 0.1930
C 1.9059 2.2753 0.9169
C -2.3130 -2.0891 -1.9805
C -1.2271 -1.1414 -2.4192
H -0.4288 1.8357 -2.5146
O -2.0211 -0.8820 0.6707
C 2.2434 0.3190 3.2515
N 0.3255 -0.2195 1.2376
C -0.2624 0.8290 -2.8842
C -0.2668 2.0686 3.0603
C -1.5457 -3.2138 -1.2455
H 0.4272 -1.1555 1.6063
Si 1.0321 1.1489 2.1073
H 2.3621 3.1051 1.4599
H 0.1802 2.8781 3.6400
C 0.7185 0.0266 -1.9751
H -1.0039 2.4971 2.3821
H 1.2662 0.6709 -1.2934
C -0.2337 -0.9374 -1.2756
H -2.0364 -3.4819 -0.3156
O -1.0717 1.2874 -0.0668
H 1.7406 -0.3672 3.9344

Structure: C[Si](C)(C)NS(=O)(=O)[C@]12CCO[C@@H]1CCS2

26
C6H13N3O2SSi
C -1.2423 -1.9450 -0.1213
N 0.5706 -0.2438 0.8940
H 2.9940 0.6622 -0.7385
C 0.4279 2.6323 1.6427
H -0.6357 2.5635 1.8680
C -1.5966 -1.7313 -1.4365
N -1.1839 -3.2834 0.0574
C 2.7223 1.3880 0.0286
H -1.0023 -3.7531 0.9278
H 3.2740 1.1478 0.9388
N -1.4843 -3.9664 -1.0495
O -1.8018 0.2094 1.1655
H 0.2058 0.9840 -2.0056
H -1.1327 1.6536 -1.0556
H 0.9839 2.4488 2.5626
O -0.7739 -1.7429 2.3410
H 3.0597 2.3692 -0.3078
Si 0.8871 1.4074 0.3304
H -2.0022 -3.3193 -2.9630
H 0.6456 3.6495 1.3127
H 1.3292 -0.8597 1.1475
H 0.1640 2.7063 -1.6232
C -0.0596 1.7105 -1.2368
H -1.7416 -0.7858 -1.9255
S -0.8757 -0.8744 1.2100
C -1.7315 -3.0274 -1.9637

Structure: C[Si](C)(C)NS(=O)(=O)c1ccn[nH]1

24
C5H10FN3O2S2Si
S 1.5212 -3.9512 -0.4277
O 1.3386 0.2577 -2.0589
H -1.7823 0.0804 -0.9340
C -1.6724 1.5207 1.5547
C 1.1038 0.2089 1.3581
O -0.7060 -0.6824 -3.1352
C 0.5588 2.8512 -0.0958
H -2.0960 0.5738 1.8915
H 1.9388 -0.0169 0.6942
H 0.6727 -0.7325 1.7029
H 0.9656 3.4233 0.7396
H -0.1938 3.4634 -0.5929
N -0.6685 -2.7171 -0.7662
C -0.1850 -3.8157 -0.2968
H 1.4998 0.7338 2.2290
C 0.3995 -1.9998 -1.2344
H -1.4158 2.1033 2.4404
H -2.4450 2.0688 1.0139
N -0.8084 0.3446 -0.8860
F -0.9228 -4.7526 0.2420
S 0.0844 -0.4092 -1.9847
N 1.6170 -2.4648 -1.1464
H 1.3629 2.6570 -0.8049
Si -0.1671 1.2553 0.4973

Structure: C[Si](C)(C)NS(=O)(=O)c1nsc(F)n1

34
C12H14ClFN4SSi
H -1.3681 1.9111 -4.9721
H -0.4453 2.5204 -3.5981
H 2.3191 -3.2888 3.3537
C -0.1909 1.6793 -0.2543
C -0.7503 1.6165 -4.1215
C -0.1886 0.3170 -0.5587
H -3.0798 2.1329 -1.8152
Si -1.7004 0.4515 -3.0257
N -0.7204 -0.1924 -1.7204
S 3.3904 -3.4412 5.5610
H 3.9298 -1.7762 7.2871
C 0.9023 1.3772 1.8449
H -3.8268 0.5322 -1.7791
C -2.1185 -1.0897 -3.9874
H 1.3199 1.7565 2.7640
C 2.5086 -1.3794 4.4276
H -0.5867 -1.1922 -1.7690
N 1.9408 -0.4250 3.5602
C 0.9463 0.0051 1.5980
C 0.3298 2.2159 0.9060
N 2.9947 -0.9102 5.6190
H -2.7044 -1.7885 -3.3889
C 0.4097 -0.5068 0.4132
C 2.6333 -2.7289 4.2166
H -2.7090 -0.8349 -4.8688
C -3.2681 1.2341 -2.3992
Cl 0.4620 -2.2054 0.0995
C 3.4867 -1.8929 6.3110
H 0.2800 3.2846 1.0525
H -3.9031 1.5101 -3.2434
N 1.5190 -0.9313 2.4931
F -0.7353 2.5149 -1.1607
H -1.2210 -1.6051 -4.3326
H 0.1441 1.1297 -4.5125

Structure: C[Si](C)(C)Nc1c(F)ccc(/N=N/c2cscn2)c1Cl

22
C6H12N2SSi
S -1.7297 2.7190 1.7208
C -2.0022 1.5934 2.9661
C 1.9582 0.7865 -0.8506
H 1.5653 1.7750 -0.6151
H -0.1925 -0.0030 -3.1590
H 1.9761 -2.4517 -0.3409
C -0.8299 0.4901 1.3370
H -1.1101 0.9293 -1.9703
C 1.2548 -2.1862 -1.1153
H -1.4624 -0.7850 -2.2128
H -2.5373 1.8466 3.8664
N -0.9066 1.6707 0.7489
H -1.4730 -0.4964 3.2288
H 2.4447 0.8349 -1.8263
C -1.4495 0.3959 2.6232
C -0.6639 -0.0432 -2.1753
H 2.7147 0.5322 -0.1076
H 0.4565 -2.9298 -1.1083
Si 0.5842 -0.4649 -0.8645
H -0.1767 -1.4072 1.2256
N -0.1843 -0.5462 0.7067
H 1.7636 -2.2602 -2.0774

Structure: C[Si](C)(C)Nc1ccsn1

32
C7H13N7O2S2Si
C -2.9753 -1.3465 -0.0343
H -0.3116 -1.6270 2.9581
H -3.1491 -0.6487 -0.8555
S -1.0850 2.8603 -3.7066
H -2.3126 1.6360 1.0544
C -1.1861 -1.9648 2.4026
H -3.9122 -1.4512 0.5141
H -0.9631 -2.9406 1.9709
H -2.7277 -2.3192 -0.4606
C 2.2367 -0.3540 -1.8102
N 1.3019 0.3089 1.5823
C 0.9514 -0.0574 0.3552
S 2.4451 1.0022 -3.0584
H -2.9469 0.8124 2.4808
N -0.2536 -0.5542 -0.0075
N -1.3739 1.4924 -2.8453
H 4.0094 -0.6491 -1.2152
N 1.9882 0.1475 -0.4956
C -2.0747 0.9085 1.8318
N 3.0801 0.6373 0.2044
O 3.3270 1.1478 2.4349
H 1.4052 -0.9799 -2.1179
H -1.2475 1.2987 2.4239
C 0.8101 1.5815 -3.1627
C 2.5899 0.7018 1.4157
H -2.0110 -2.0854 3.1067
Si -1.6238 -0.7329 1.0862
N -0.2467 0.8862 -2.6238
H 2.7662 1.1144 3.2150
N 0.5190 2.7039 -3.7987
O 3.4134 -1.0767 -1.8482
H -0.4426 -0.4521 -0.9965

Structure: C[Si](C)(C)Nc1nc(O)nn1[C@H](O)Sc1nnsn1